Distorted molecules: computed positions (pm), relaxed positions (pm), forces (nN, ±0.014) and work on the way back, half of force times distance (zJ); atoms in the order of the SMILES, hydrogens last

CC(=O)/C=C(/O)CC(C)C

atom,x (pm),y (pm),z (pm),x0 (pm),y0 (pm),z0 (pm),Fx (nN),Fy (nN),Fz (nN),work (zJ)
C1,273.0,-234.6,75.4,273.0,-234.6,75.4,0.309,1.679,-0.832,0
C2,185.0,-104.3,50.5,180.5,-116.4,57.4,-9.144,-25.106,14.554,223
O3,217.8,-16.2,-1.3,217.8,-16.2,-1.3,7.908,21.324,-12.478,0
C4,46.7,-133.0,115.0,46.7,-133.0,115.0,0.657,2.342,-1.207,0
C5,-48.9,-37.6,117.4,-48.9,-37.6,117.4,0.300,-0.795,0.224,0
O6,-169.2,-59.9,175.5,-169.2,-59.9,175.5,-0.525,0.106,0.172,0
C7,-40.2,99.0,58.4,-40.2,99.0,58.4,-0.042,-0.009,-0.104,0
C8,-65.1,100.4,-93.1,-65.1,100.4,-93.1,-0.024,0.091,0.045,0
C9,-204.0,48.9,-128.4,-204.0,48.9,-128.4,0.011,-0.013,0.027,0
C10,-44.5,241.7,-145.8,-44.5,241.7,-145.8,0.001,-0.033,-0.050,0
H11,229.2,-323.4,29.7,229.2,-323.4,29.7,-0.214,0.315,-0.119,0
H12,286.6,-255.9,181.4,286.6,-255.9,181.4,-0.177,0.341,-0.014,0
H13,368.9,-213.0,29.5,368.9,-213.0,29.5,0.416,-0.413,0.021,0
H14,25.3,-228.6,161.6,25.3,-228.6,161.6,0.486,-0.053,-0.176,0
H15,-171.5,-149.5,210.5,-171.5,-149.5,210.5,0.030,0.060,-0.039,0
H16,58.9,139.3,77.5,58.9,139.3,77.5,-0.041,0.120,0.034,0
H17,-114.9,161.5,107.9,-114.9,161.5,107.9,0.068,0.019,0.001,0
H18,9.8,35.4,-138.6,9.8,35.4,-138.6,-0.043,-0.018,-0.039,0
H19,-281.0,112.0,-83.6,-281.0,112.0,-83.6,0.021,-0.002,0.010,0
H20,-219.8,-52.9,-92.9,-219.8,-52.9,-92.9,0.012,0.002,0.006,0
H21,-218.7,49.6,-236.3,-218.7,49.6,-236.3,-0.005,0.005,-0.047,0
H22,-115.4,310.6,-99.6,-115.4,310.6,-99.6,-0.009,0.013,0.014,0
H23,56.4,277.0,-124.3,56.4,277.0,-124.3,0.002,0.019,-0.001,0
H24,-59.7,245.6,-253.7,-59.7,245.6,-253.7,0.008,0.006,-0.001,0

Sum of the work: 223 zJ. Energy above the relaxed shape: 194 zJ

CC#CCN(C=O)Cc1ccncc1

atom,x (pm),y (pm),z (pm),x0 (pm),y0 (pm),z0 (pm),Fx (nN),Fy (nN),Fz (nN),work (zJ)
C1,241.0,391.3,-11.1,230.0,388.4,-23.5,-14.809,-5.232,-13.625,174
C2,109.9,288.7,5.2,122.8,296.8,14.4,13.270,12.189,-2.425,124
C3,30.2,211.9,34.2,34.2,221.6,46.4,-10.047,-8.413,3.409,-40
C4,-75.1,113.9,83.4,-72.1,127.8,83.8,-2.492,9.483,-2.875,62
N5,-11.4,17.5,153.2,-20.3,6.4,143.7,4.975,-4.433,-8.366,42
C6,-59.1,-24.2,260.5,-59.4,-33.5,267.3,5.195,-16.748,9.015,108
O7,-20.0,-144.3,318.0,-28.6,-138.6,319.7,-3.142,8.956,-4.135,36
C8,73.5,-73.0,60.2,64.9,-79.1,63.1,-17.420,-15.063,12.686,139
C9,-6.2,-142.5,-44.0,-13.6,-150.8,-43.5,-5.443,-5.478,2.068,43
C10,-3.1,-120.1,-176.5,0.3,-119.6,-178.2,3.121,2.841,-1.948,8
C11,-75.4,-190.7,-269.1,-77.1,-187.6,-271.7,-2.364,0.834,-1.523,5
N12,-175.7,-278.5,-236.6,-165.3,-282.5,-239.9,2.986,3.298,-12.937,30
C13,-184.6,-305.7,-118.8,-177.9,-311.8,-110.0,0.914,-2.536,12.756,67
C14,-102.2,-248.4,-21.5,-105.6,-249.7,-9.1,1.429,2.204,10.560,62
H15,221.1,434.4,-136.5,210.9,431.2,-121.7,1.169,-1.937,5.882,41
H16,237.6,470.7,39.7,238.4,469.7,48.3,-0.036,8.822,7.205,27
H17,312.8,329.5,-19.9,325.3,336.1,-27.0,9.024,-5.880,0.065,37
H18,-138.2,171.5,161.8,-139.5,174.6,155.5,0.885,-1.160,-2.715,6
H19,-136.8,89.5,-10.2,-131.1,102.9,-4.8,0.894,-0.675,2.632,5
H20,-123.6,32.6,310.5,-123.2,41.0,317.0,-4.416,3.821,3.225,26
H21,116.3,-150.1,130.5,110.8,-150.5,131.2,-0.768,1.273,-1.063,1
H22,136.5,-22.4,30.7,142.8,-17.5,17.9,17.759,14.460,-9.025,149
H23,65.0,-38.9,-197.4,70.1,-43.4,-210.3,0.143,0.060,-2.094,14
H24,-66.1,-159.7,-373.0,-67.8,-164.7,-377.1,-0.204,-0.672,0.237,1
H25,-246.2,-384.5,-80.4,-249.5,-389.5,-85.9,-1.325,-0.340,-0.366,4
H26,-120.5,-270.1,107.8,-119.8,-277.8,94.4,0.702,0.326,-6.640,43

Sum of the work: 1213 zJ. Energy above the relaxed shape: 1216 zJ

C=CC[C@H]1CN1

atom,x (pm),y (pm),z (pm),x0 (pm),y0 (pm),z0 (pm),Fx (nN),Fy (nN),Fz (nN),work (zJ)
C1,-146.9,-167.0,144.2,-145.9,-175.3,143.2,-0.116,-0.085,-11.592,6
C2,-76.9,-123.1,30.1,-85.5,-126.4,35.0,-5.987,-0.878,3.544,36
C3,47.7,-44.7,43.4,42.5,-49.0,37.3,-1.372,-1.441,-5.330,23
C4,20.3,89.3,-27.7,24.8,88.5,-21.3,-0.192,2.663,8.766,27
C5,131.8,158.3,-95.6,134.1,155.8,-94.1,-5.969,4.100,0.734,-11
N6,16.8,93.8,-161.6,22.6,94.0,-168.2,4.397,-3.466,-4.783,28
H7,-105.4,-166.2,232.9,-103.1,-162.3,241.8,3.326,0.588,6.989,36
H8,-231.1,-231.7,130.7,-239.0,-229.7,136.3,-0.958,0.116,-0.029,4
H9,-129.9,-124.6,-73.0,-130.4,-140.6,-62.8,1.930,-0.364,2.914,17
H10,83.5,-40.7,142.2,79.8,-41.5,139.6,0.526,0.639,1.885,-4
H11,113.8,-112.7,-17.5,118.1,-100.8,-22.3,0.508,2.182,0.543,13
H12,-47.6,165.6,27.0,-45.4,152.5,30.8,1.473,-2.728,-0.750,18
H13,140.9,266.1,-85.7,139.6,263.6,-90.5,-1.084,-0.071,-0.396,2
H14,221.1,118.4,-96.1,228.8,104.8,-105.6,6.644,-4.253,-0.910,59
H15,-39.1,156.8,-206.2,-41.3,166.2,-199.1,-3.128,3.000,-1.586,12

Sum of the work: 265 zJ. Energy above the relaxed shape: 261 zJ

COC(=O)/C=C/C=N/C=O

atom,x (pm),y (pm),z (pm),x0 (pm),y0 (pm),z0 (pm),Fx (nN),Fy (nN),Fz (nN),work (zJ)
C1,-76.6,-242.5,-301.9,-78.9,-238.6,-302.1,-3.352,7.566,-0.076,19
O2,-83.1,-186.6,-166.1,-84.8,-189.0,-167.8,-3.169,-6.189,-2.673,12
C3,-7.7,-88.9,-146.9,-9.9,-80.0,-145.9,4.320,8.083,0.021,31
O4,57.2,-29.5,-234.0,57.8,-26.5,-230.1,-0.976,-1.733,2.114,1
C5,-18.4,-40.0,-4.9,-21.9,-35.6,-5.2,-3.243,-3.957,1.305,-3
C6,41.1,67.3,40.3,44.3,72.4,38.0,3.957,5.003,-0.775,20
C7,33.3,118.7,180.3,33.2,118.0,175.4,2.174,1.027,-4.282,10
N8,103.4,222.9,212.9,97.6,220.6,216.0,-1.122,-2.362,-1.998,3
C9,79.7,255.1,341.9,74.5,259.8,349.3,-3.048,2.634,7.463,42
O10,-33.5,264.1,397.0,-34.7,272.2,398.7,4.402,-0.523,-2.805,-7
H11,-140.2,-320.0,-300.2,-144.0,-325.1,-303.8,-2.973,-4.766,0.284,17
H12,18.7,-261.7,-329.1,23.1,-266.4,-327.2,4.779,-1.289,-0.933,13
H13,-119.0,-167.6,-377.1,-113.4,-162.7,-371.7,1.057,-1.215,1.921,5
H14,-88.2,-100.1,64.4,-85.9,-93.3,60.2,1.945,1.397,-1.942,11
H15,109.1,129.1,-34.3,107.7,128.6,-29.4,-2.340,-2.109,2.762,9
H16,-27.0,69.2,251.2,-31.6,61.3,242.7,-1.231,-1.073,1.283,2
H17,169.5,279.7,407.4,167.0,284.0,403.0,-1.183,-0.494,-1.667,4

Sum of the work: 189 zJ. Energy above the relaxed shape: 188 zJ